Calculated reaction enthalpies from bond strengths (isolated molecules, 298.15 K, bond dissociation enthalpies in kJ/mol, ±2 kJ/mol)

NCC1CC(F)CO1 + Br -> NCBr + FC1CCOC1
Broken: C-C in NCC1CC(F)CO1 337.9, Br-H in Br 364.7
Formed: C-Br in NCBr 285.1, C-H in FC1CCOC1 395.7
ΔH = 702.6 - 680.8 = 21.8 kJ/mol

NCC1CC(N)CO1 + F -> NF + CC1CC(N)CO1
Broken: N-C in NCC1CC(N)CO1 366.9, F-H in F 570.3
Formed: N-F in NF 291.8, C-H in CC1CC(N)CO1 430.3
ΔH = 937.2 - 722.1 = 215.1 kJ/mol

NCC1CC([N+](=O)[O-])CO1 + O -> NCC1CC(O)CO1 + O=[NH+][O-]
Broken: C-N in NCC1CC([N+](=O)[O-])CO1 254.3, O-H in O 496.4
Formed: C-O in NCC1CC(O)CO1 410.8, N-H in O=[NH+][O-] 294.5
ΔH = 750.7 - 705.3 = 45.4 kJ/mol

NCC1COC(C(N)=O)C1 + O -> NC(=O)C1CC(O)CO1 + CN
Broken: C-C in NCC1COC(C(N)=O)C1 340.4, O-H in O 496.4
Formed: C-O in NC(=O)C1CC(O)CO1 398.4, C-H in CN 387.8
ΔH = 836.8 - 786.2 = 50.6 kJ/mol